**Electron affinities of radicals, calculated (isolated molecules, 298.15 K, from a machine-learned potential, ±2 kJ/mol)**

{"radical": "[NH]C(=O)c1ccnc(C2CC2)n1", "anion": "[NH-]C(=O)c1ccnc(C2CC2)n1", "electron_affinity_kj_per_mol": 311.1}